Bonds broken and formed (calculated, gas phase, 298.15 K, bond dissociation enthalpies in kJ/mol, machine-learned potential, ±2 kJ/mol):

FC(F)C=CP + CCl (chloromethane) → CF (fluoromethane) + FC(Cl)C=CP
Broken: F-C in FC(F)C=CP 433.4, C-Cl in CCl (chloromethane) 349.7
Formed: F-C in CF (fluoromethane) 461.5, C-Cl in FC(Cl)C=CP 286.0
ΔH = 783.1 - 747.5 = 35.6 kJ/mol

NC1CC(=O)N(Br)C1 + S (hydrogen sulfide) → NS + O=C1CCCN1Br
Broken: N-C in NC1CC(=O)N(Br)C1 357.5, S-H in S (hydrogen sulfide) 380.5
Formed: N-S in NS 278.6, C-H in O=C1CCCN1Br 413.7
ΔH = 738.0 - 692.3 = 45.7 kJ/mol